Conformers, computed (gas phase, atoms numbered as in the SMILES, hydrogens last, ±0.1 kcal/mol)

**CC#CC[C@@H](Br)CCO**

| conformer | shape | energy above the lowest (kcal/mol) |
| --- | --- | --- |
| 1 | C3-C4-C5-Br6 -68°; C4-C5-C7-C8 171°; C5-C7-C8-O9 -60°; C7-C8-O9-H20 172° | 0.00 |
| 2 | C3-C4-C5-Br6 173°; C4-C5-C7-C8 170°; C5-C7-C8-O9 -59°; C7-C8-O9-H20 -66° | 0.03 |
| 3 | C3-C4-C5-Br6 173°; C4-C5-C7-C8 176°; C5-C7-C8-O9 88°; C7-C8-O9-H20 -59° | 0.43 |
| 4 | C3-C4-C5-Br6 64°; C4-C5-C7-C8 173°; C5-C7-C8-O9 -61°; C7-C8-O9-H20 170° | 0.47 |
| 5 | C3-C4-C5-Br6 -71°; C4-C5-C7-C8 57°; C5-C7-C8-O9 54°; C7-C8-O9-H20 67° | 0.68 |

**CC#CC[C@@H](Br)COC**

| conformer | shape | energy above the lowest (kcal/mol) |
| --- | --- | --- |
| 1 | C3-C4-C5-Br6 -65°; C4-C5-C7-O8 61°; C5-C7-O8-C9 -177° | 0.00 |
| 2 | C3-C4-C5-Br6 -64°; C4-C5-C7-O8 61°; C5-C7-O8-C9 -177° | 0.01 |
| 3 | C3-C4-C5-Br6 65°; C4-C5-C7-O8 63°; C5-C7-O8-C9 179° | 0.43 |
| 4 | C3-C4-C5-Br6 174°; C4-C5-C7-O8 -54°; C5-C7-O8-C9 -178° | 0.46 |
| 5 | C3-C4-C5-Br6 172°; C4-C5-C7-O8 172°; C5-C7-O8-C9 177° | 0.88 |

**CC(=O)[C@@H](Br)CC(C)C**

| conformer | shape | energy above the lowest (kcal/mol) |
| --- | --- | --- |
| 1 | C1-C2-C4-Br5 75°; C2-C4-C6-C7 -179°; C4-C6-C7-C8 -55° | 0.00 |
| 2 | C1-C2-C4-Br5 -68°; C2-C4-C6-C7 59°; C4-C6-C7-C8 -175° | 0.06 |
| 3 | C1-C2-C4-Br5 79°; C2-C4-C6-C7 66°; C4-C6-C7-C8 -177° | 0.12 |
| 4 | C1-C2-C4-Br5 -71°; C2-C4-C6-C7 177°; C4-C6-C7-C8 -57° | 0.28 |
| 5 | C1-C2-C4-Br5 82°; C2-C4-C6-C7 85°; C4-C6-C7-C8 -57° | 0.88 |

**CC(=O)[C@@H](Br)CC(N)=O**

| conformer | shape | energy above the lowest (kcal/mol) |
| --- | --- | --- |
| 1 | C1-C2-C4-Br5 81°; C2-C4-C6-C7 65°; C4-C6-C7-N8 -162°; C6-C7-N8-H16 174° | 0.00 |
| 2 | C1-C2-C4-Br5 86°; C2-C4-C6-C7 65°; C4-C6-C7-N8 -169°; C6-C7-N8-H16 14° | 0.01 |
| 3 | C1-C2-C4-Br5 73°; C2-C4-C6-C7 171°; C4-C6-C7-N8 139°; C6-C7-N8-H16 -13° | 1.39 |
| 4 | C1-C2-C4-Br5 3°; C2-C4-C6-C7 -62°; C4-C6-C7-N8 -158°; C6-C7-N8-H16 -176° | 2.07 |

17
CC(=O)[C@@H](Br)CC(N)=O conformer 1, 0.00 kcal/mol
C -0.5728 2.4669 0.6750
C -0.6487 0.9695 0.6594
O -1.6850 0.3557 0.5541
C 0.6756 0.2202 0.7511
Br 1.1717 0.2034 2.6417
C 0.5682 -1.1919 0.2304
C 0.2602 -1.1424 -1.2553
N -0.2404 -2.2875 -1.7825
O 0.4978 -0.1554 -1.9270
H 0.0990 2.8123 1.4589
H -1.5637 2.8881 0.8081
H -0.1640 2.7909 -0.2835
H 1.4633 0.7750 0.2524
H 1.5115 -1.7189 0.3746
H -0.2117 -1.7291 0.7676
H -0.5418 -2.2601 -2.7401
H -0.6191 -2.9967 -1.1848

17
CC(=O)[C@@H](Br)CC(N)=O conformer 2, 0.01 kcal/mol
C -1.0897 -2.1880 0.9001
C -1.0023 -0.9486 0.0624
O -1.8936 -0.1374 -0.0299
C 0.3122 -0.7289 -0.6794
Br 0.1536 -1.6996 -2.3676
C 0.5799 0.7331 -0.9395
C 0.7806 1.4328 0.3929
N 0.8056 2.7874 0.3390
O 0.9463 0.8115 1.4268
H -0.7325 -3.0532 0.3428
H -0.4360 -2.0523 1.7631
H -2.1102 -2.3438 1.2336
H 1.1339 -1.2023 -0.1530
H 1.4762 0.8547 -1.5475
H -0.2607 1.1747 -1.4732
H 0.4920 3.2726 -0.4794
H 0.8447 3.2872 1.2088

17
CC(=O)[C@@H](Br)CC(N)=O conformer 3, 1.39 kcal/mol
C -1.4951 1.3967 2.1399
C -1.3555 0.3989 1.0252
O -2.2826 -0.2586 0.6110
C 0.0186 0.2681 0.3849
Br 1.1540 -0.6700 1.6784
C -0.0043 -0.4916 -0.9180
C 1.3438 -0.4069 -1.6066
N 1.7786 -1.5549 -2.1822
O 1.9606 0.6388 -1.6724
H -1.3616 2.3999 1.7322
H -2.4819 1.3126 2.5832
H -0.7247 1.2442 2.8931
H 0.4978 1.2365 0.2605
H -0.3346 -1.5154 -0.7556
H -0.7351 -0.0152 -1.5754
H 1.3338 -2.4312 -1.9911
H 2.6881 -1.5520 -2.6071

17
CC(=O)[C@@H](Br)CC(N)=O conformer 4, 2.07 kcal/mol
C -0.3113 2.4299 -0.6240
C 0.6553 1.2921 -0.5433
O 1.4230 1.0091 -1.4352
C 0.7900 0.4520 0.7345
Br -0.4496 0.9209 2.1634
C 0.6986 -1.0300 0.4288
C -0.6485 -1.3888 -0.1667
N -1.0115 -2.6870 -0.0376
O -1.3336 -0.5677 -0.7454
H -0.2206 2.8928 -1.6013
H -0.1004 3.1573 0.1600
H -1.3211 2.0580 -0.4671
H 1.7713 0.6773 1.1461
H 1.4614 -1.2594 -0.3188
H 0.9052 -1.6169 1.3226
H -1.8681 -2.9894 -0.4630
H -0.4401 -3.3501 0.4471

**CC(=O)[C@@H](Br)C[C@@H]1CO1**

| conformer | shape | energy above the lowest (kcal/mol) |
| --- | --- | --- |
| 1 | C1-C2-C4-Br5 76°; C2-C4-C6-C7 66°; C4-C6-C7-C8 134° | 0.00 |
| 2 | C1-C2-C4-Br5 -24°; C2-C4-C6-C7 -66°; C4-C6-C7-C8 140° | 1.31 |
| 3 | C1-C2-C4-Br5 63°; C2-C4-C6-C7 -68°; C4-C6-C7-C8 -98° | 2.04 |
| 4 | C1-C2-C4-Br5 -50°; C2-C4-C6-C7 60°; C4-C6-C7-C8 -95° | 2.06 |
| 5 | C1-C2-C4-Br5 -71°; C2-C4-C6-C7 172°; C4-C6-C7-C8 -90° | 2.18 |

18
CC(=O)[C@@H](Br)C[C@@H]1CO1 conformer 1, 0.00 kcal/mol
C 2.3178 1.4899 0.6409
C 1.0329 0.7818 0.9641
O 0.2014 1.2380 1.7150
C 0.7879 -0.5499 0.2648
Br 1.9334 -1.8533 1.1726
C -0.6539 -1.0096 0.3066
C -1.5204 -0.0806 -0.4973
C -2.5066 -0.5965 -1.4424
O -1.2567 -0.0791 -1.9083
H 2.2787 1.8272 -0.3961
H 2.4397 2.3457 1.2967
H 3.1651 0.8135 0.7355
H 1.1619 -0.5188 -0.7562
H -0.9992 -1.0365 1.3394
H -0.7136 -2.0140 -0.1105
H -1.6774 0.9070 -0.0816
H -2.6204 -1.6681 -1.5468
H -3.3705 0.0032 -1.6962

18
CC(=O)[C@@H](Br)C[C@@H]1CO1 conformer 2, 1.31 kcal/mol
C -2.0542 -0.4567 0.9565
C -1.0211 -1.2793 0.2504
O -0.5732 -2.3082 0.7026
C -0.4529 -0.8452 -1.1048
Br -1.6357 0.3439 -2.1071
C 0.9336 -0.2256 -0.9573
C 0.9515 1.0662 -0.1964
C 2.0201 1.3616 0.7542
O 0.7283 0.9547 1.2151
H -2.1902 -0.8540 1.9572
H -1.7436 0.5857 1.0006
H -2.9937 -0.4969 0.4058
H -0.3856 -1.7415 -1.7135
H 1.5510 -0.9597 -0.4352
H 1.3553 -0.0666 -1.9505
H 0.4303 1.9001 -0.6528
H 2.8051 0.6312 0.9050
H 2.2751 2.3903 0.9703

18
CC(=O)[C@@H](Br)C[C@@H]1CO1 conformer 3, 2.04 kcal/mol
C -0.1880 2.8241 -0.8244
C 0.2626 1.5837 -0.1027
O 1.3785 1.4642 0.3482
C -0.7683 0.4784 0.1056
Br -1.3131 -0.1802 -1.6600
C -0.3077 -0.6516 1.0063
C 0.7980 -1.5121 0.4626
C 0.5010 -2.7859 -0.1848
O 0.9763 -2.7467 1.1635
H -0.4258 2.5939 -1.8608
H 0.6008 3.5677 -0.7804
H -1.0954 3.2132 -0.3622
H -1.6796 0.9267 0.4977
H 0.0316 -0.1941 1.9386
H -1.1578 -1.2920 1.2401
H 1.7221 -1.0073 0.2139
H 1.1980 -3.1950 -0.9043
H -0.5331 -3.0868 -0.2968

18
CC(=O)[C@@H](Br)C[C@@H]1CO1 conformer 4, 2.06 kcal/mol
C -1.8749 0.8592 0.7181
C -0.4010 0.9665 0.9999
O 0.1934 2.0191 0.9476
C 0.3834 -0.2972 1.3218
Br -0.5270 -1.3110 2.7170
C 0.5855 -1.1797 0.0973
C 1.3421 -0.4478 -0.9782
C 0.6463 0.2491 -2.0568
O 1.2642 -1.0227 -2.2798
H -2.1792 1.7000 0.1022
H -2.4160 0.8962 1.6631
H -2.1291 -0.0845 0.2389
H 1.3323 0.0069 1.7540
H 1.1362 -2.0721 0.3946
H -0.3752 -1.5070 -0.3012
H 2.3324 -0.0956 -0.7089
H 1.1236 1.0848 -2.5499
H -0.4371 0.2359 -2.0798

**CC(=O)[C@@H](Br)C[C@H]1CO1**

| conformer | shape | energy above the lowest (kcal/mol) |
| --- | --- | --- |
| 1 | C1-C2-C4-Br5 73°; C2-C4-C6-C7 174°; C4-C6-C7-C8 -136° | 0.00 |
| 2 | C1-C2-C4-Br5 87°; C2-C4-C6-C7 71°; C4-C6-C7-C8 -82° | 0.32 |
| 3 | C1-C2-C4-Br5 74°; C2-C4-C6-C7 66°; C4-C6-C7-C8 84° | 1.31 |
| 4 | C1-C2-C4-Br5 72°; C2-C4-C6-C7 176°; C4-C6-C7-C8 102° | 1.32 |
| 5 | C1-C2-C4-Br5 -72°; C2-C4-C6-C7 173°; C4-C6-C7-C8 -138° | 1.40 |

18
CC(=O)[C@@H](Br)C[C@H]1CO1 conformer 1, 0.00 kcal/mol
C 2.4060 1.8570 0.5544
C 0.9538 1.6290 0.2399
O 0.2370 2.4916 -0.2117
C 0.4060 0.2270 0.4754
Br 0.2710 0.0116 2.4211
C -0.9357 -0.0061 -0.1833
C -1.3770 -1.4334 -0.0664
C -1.9572 -2.1385 -1.2050
O -0.5960 -2.3662 -0.8235
H 2.6472 2.9056 0.4160
H 3.0152 1.2486 -0.1155
H 2.6314 1.5478 1.5731
H 1.1316 -0.5252 0.1714
H -0.8272 0.2493 -1.2393
H -1.6776 0.6693 0.2412
H -1.6229 -1.7837 0.9295
H -2.6218 -2.9753 -1.0367
H -2.0837 -1.6084 -2.1407

18
CC(=O)[C@@H](Br)C[C@H]1CO1 conformer 2, 0.32 kcal/mol
C -1.5727 -0.3167 1.8552
C -0.2045 -0.2837 1.2425
O 0.5690 -1.2126 1.2876
C 0.1880 1.0151 0.5474
Br 0.9454 2.1502 1.9507
C 1.1944 0.8158 -0.5662
C 0.5338 0.1178 -1.7435
C 0.3589 -1.3320 -1.7981
O -0.7485 -0.4780 -1.4808
H -2.3099 -0.2678 1.0532
H -1.7166 0.5523 2.4971
H -1.7043 -1.2315 2.4236
H -0.6952 1.5485 0.2088
H 1.5712 1.7863 -0.8824
H 2.0313 0.2343 -0.1830
H 0.5604 0.6519 -2.6857
H 0.2821 -1.8238 -2.7588
H 0.7171 -1.9262 -0.9674

18
CC(=O)[C@@H](Br)C[C@H]1CO1 conformer 3, 1.31 kcal/mol
C -1.9317 1.7764 -0.7563
C -0.4986 1.3501 -0.6030
O 0.3700 2.0961 -0.2147
C -0.1711 -0.1035 -0.9283
Br -0.2202 -0.2471 -2.8810
C 1.1752 -0.5622 -0.4097
C 1.1964 -0.5842 1.0955
C 0.6911 -1.7463 1.8280
O 2.0948 -1.5235 1.6845
H -2.0153 2.8432 -0.5776
H -2.5441 1.2349 -0.0335
H -2.3010 1.5280 -1.7494
H -0.9774 -0.7531 -0.5915
H 1.9527 0.1014 -0.7850
H 1.3775 -1.5697 -0.7715
H 1.1834 0.3793 1.5898
H 0.3094 -1.6261 2.8333
H 0.3089 -2.5936 1.2704

18
CC(=O)[C@@H](Br)C[C@H]1CO1 conformer 4, 1.32 kcal/mol
C -1.4826 2.4231 1.2444
C -0.9215 1.6567 0.0786
O -0.9988 2.0482 -1.0617
C -0.1978 0.3507 0.3917
Br -1.5875 -0.9376 0.9026
C 0.6215 -0.1669 -0.7682
C 1.4006 -1.4023 -0.4256
C 0.9549 -2.7286 -0.8397
O 2.0190 -2.0626 -1.5281
H -2.1303 1.7882 1.8457
H -2.0316 3.2853 0.8805
H -0.6627 2.7544 1.8837
H 0.3986 0.4629 1.2963
H 1.3151 0.6279 -1.0550
H -0.0196 -0.3516 -1.6283
H 2.0361 -1.3347 0.4532
H 1.2536 -3.5983 -0.2696
H 0.0331 -2.8148 -1.4005